## Conformers of COC(=O)[C@H]1[C@H](/C=N/O)[C@@H]1NC(=O)c1nccc2ncc(C)cc12, calculated (isolated molecules, atoms numbered as in the SMILES, hydrogens last, ±0.4 kJ/mol)

conformer: shape | ΔE (kJ/mol)
1: C1-O2-C3-O4 0°; O2-C3-C5-C6 145°; C5-C6-C7-N8 -1°; C7-N8-O9-H31 -178°; C6-C10-N11-C12 65° | 0.0
2: C1-O2-C3-O4 -2°; O2-C3-C5-C6 154°; C5-C6-C7-N8 -98°; C7-N8-O9-H31 -180°; C6-C10-N11-C12 -157°; hydrogen bond N11-H···N8 2.18 Å | 1.5
3: C1-O2-C3-O4 -1°; O2-C3-C5-C6 152°; C5-C6-C7-N8 -28°; C7-N8-O9-H31 179°; C6-C10-N11-C12 153°; hydrogen bond N11-H···N8 2.24 Å | 1.5
4: C1-O2-C3-O4 -1°; O2-C3-C5-C6 154°; C5-C6-C7-N8 -86°; C7-N8-O9-H31 180°; C6-C10-N11-C12 -167°; hydrogen bond N11-H···N8 2.13 Å | 1.7
5: C1-O2-C3-O4 -1°; O2-C3-C5-C6 147°; C5-C6-C7-N8 147°; C7-N8-O9-H31 180°; C6-C10-N11-C12 -142° | 1.8